Electron affinities of radicals, calculated (gas phase, 298.15 K, machine-learned potential, ±0.02 eV)

radical	anion	electron affinity (eV)
O=C(O)[CH]c1cc[nH]n1	O=C(O)[CH-]c1cc[nH]n1	1.908
O=C(O)[CH]c1cc(OC(F)(F)F)[nH]n1	O=C(O)[CH-]c1cc(OC(F)(F)F)[nH]n1	2.175
O=C(O)[CH]c1ccn[nH]1	O=C(O)[CH-]c1ccn[nH]1	2.226
O=C(O)[CH]c1cc(F)n[nH]1	O=C(O)[CH-]c1cc(F)n[nH]1	2.479
[O]c1cc(C(=O)O)[nH]n1	O=C(O)c1cc([O-])n[nH]1	2.482
O=C(O)c1cc([S])n[nH]1	O=C(O)c1cc([S-])n[nH]1	2.513
[O]c1cc(C(=O)O)n[nH]1	O=C(O)c1cc([O-])[nH]n1	2.972
O=C(O)C1=CC(O)=N[N]1	O=C(O)c1cc(O)n[n-]1	3.240
[O]C(=O)c1cc(C2CC2)[nH]n1	O=C([O-])c1cc(C2CC2)[nH]n1	3.370
O=C(O)C1=CC(S)=N[N]1	O=C(O)c1cc(S)n[n-]1	3.397
[O]C(=O)c1cc[nH]n1	O=C([O-])c1cc[nH]n1	3.420
[O]C(=O)Cc1cc[nH]n1	O=C([O-])Cc1cc[nH]n1	3.445
[O]C(=O)c1cc(O)[nH]n1	O=C([O-])c1cc(O)[nH]n1	3.446
O=C(O)C1=CC(c2ccccc2)=N[N]1	O=C(O)c1cc(-c2ccccc2)n[n-]1	3.485
[O]C(=O)c1cc(-c2ccccc2)[nH]n1	O=C([O-])c1cc(-c2ccccc2)[nH]n1	3.488
O=C(O)C1=N[N]C(O)=C1	O=C(O)c1cc(O)[n-]n1	3.565
O=C(O)C1=N[N]C(C2CC2)=C1	O=C(O)c1cc(C2CC2)[n-]n1	3.597
[O]C(=O)Cc1cc(OC(F)(F)F)[nH]n1	O=C([O-])Cc1cc(OC(F)(F)F)[nH]n1	3.692
O=C(O)C1=CC(F)=N[N]1	O=C(O)c1cc(F)n[n-]1	3.729
O=C(O)CC1=CC=N[N]1	O=C(O)Cc1ccn[n-]1	3.773
O=C(O)CC1=N[N]C=C1	O=C(O)Cc1cc[n-]n1	3.774
O=C(O)C1=N[N]C(c2ccccc2)=C1	O=C(O)c1cc(-c2ccccc2)[n-]n1	3.824
O=C(O)CC1=CC(F)=N[N]1	O=C(O)Cc1cc(F)n[n-]1	3.857
O=C(O)C1=N[N]C=C1	O=C(O)c1cc[n-]n1	3.978
O=C(O)CC1=N[N]C(OC(F)(F)F)=C1	O=C(O)Cc1cc(OC(F)(F)F)[n-]n1	4.009
[O]C(=O)c1cc(O)n[nH]1	O=C([O-])c1cc(O)n[nH]1	4.099
[O]C(=O)Cc1ccn[nH]1	O=C([O-])Cc1ccn[nH]1	4.121
[O]C(=O)c1cc(-c2ccccc2)n[nH]1	O=C([O-])c1cc(-c2ccccc2)n[nH]1	4.163
[O]C(=O)c1cc(S)n[nH]1	O=C([O-])c1cc(S)n[nH]1	4.201
[O]C(=O)c1cc(F)n[nH]1	O=C([O-])c1cc(F)n[nH]1	4.286
[O]C(=O)Cc1cc(F)n[nH]1	O=C([O-])Cc1cc(F)n[nH]1	4.302